One bond to hydrogen stretched or pressed: calculated positions (Å) and forces (eV/Å, ±0.009); atoms in the order of the SMILES, hydrogens last

| molecule | bond | relaxed length (Å) | length (Å) | force on H, away from its neighbour (eV/Å) | energy above the relaxed shape (eV) |
| --- | --- | --- | --- | --- | --- |
| CS(=O)(=O)/C=C/C=C/C=C/c1ccccc1 | C16–H30 | 1.079 | 0.993 | 3.922 | 0.156 |

CS(=O)(=O)/C=C/C=C/C=C/c1ccccc1:

C1: at (5.399, -3.369, 0.752); force (-0.002, -0.030, -0.014)
S2: at (4.091, -3.236, 1.931); force (-0.004, 0.008, 0.013)
O3: at (4.692, -3.070, 3.223); force (-0.004, 0.000, -0.013)
O4: at (3.173, -4.311, 1.690); force (0.004, -0.002, 0.002)
C5: at (3.307, -1.731, 1.509); force (0.049, 0.012, 0.015)
C6: at (2.061, -1.734, 1.014); force (-0.040, 0.031, -0.010)
C7: at (1.314, -0.541, 0.698); force (0.020, -0.032, 0.010)
C8: at (0.055, -0.586, 0.213); force (0.021, 0.012, 0.000)
C9: at (-0.722, 0.582, -0.110); force (-0.014, 0.035, -0.014)
C10: at (-1.979, 0.510, -0.591); force (-0.003, -0.019, 0.001)
C11: at (-2.848, 1.630, -0.940); force (-0.073, 0.037, -0.026)
C12: at (-4.122, 1.361, -1.448); force (0.006, -0.017, 0.006)
C13: at (-4.990, 2.391, -1.791); force (0.001, 0.014, 0.004)
C14: at (-4.597, 3.714, -1.630); force (0.022, -0.019, -0.004)
C15: at (-3.329, 3.997, -1.126); force (-0.092, -0.024, -0.034)
C16: at (-2.464, 2.970, -0.784); force (-3.384, -0.887, -1.361)
H17: at (6.054, -2.508, 0.848); force (0.008, 0.017, 0.002)
H18: at (5.936, -4.281, 1.005); force (-0.004, 0.010, -0.002)
H19: at (4.974, -3.438, -0.246); force (0.002, 0.000, 0.011)
H20: at (3.870, -0.833, 1.729); force (-0.014, -0.016, -0.004)
H21: at (1.581, -2.693, 0.857); force (-0.007, -0.010, -0.008)
H22: at (1.792, 0.419, 0.864); force (-0.004, -0.001, 0.002)
H23: at (-0.410, -1.554, 0.054); force (-0.008, -0.007, 0.001)
H24: at (-0.249, 1.544, 0.052); force (-0.004, -0.001, 0.005)
H25: at (-2.407, -0.477, -0.738); force (0.003, 0.011, 0.000)
H26: at (-4.432, 0.332, -1.572); force (-0.010, -0.012, -0.005)
H27: at (-5.971, 2.159, -2.181); force (-0.003, 0.000, -0.002)
H28: at (-5.268, 4.517, -1.894); force (-0.019, 0.017, -0.006)
H29: at (-3.017, 5.023, -0.997); force (0.007, 0.010, 0.003)
H30: at (-1.566, 3.191, -0.422); force (3.549, 0.866, 1.428)